Calculated bond dissociation enthalpy by substituent (isolated molecules, 298.15 K, ±0.5 kcal/mol)

{"substituent": "bromo", "molecule": "NC(CBr)Cc1ccccc1", "product": "N[CH]CBr + [CH2]c1ccccc1", "bond_dissociation_enthalpy_kcal_per_mol": 66.2}
{"substituent": "methylsulfonyl", "molecule": "CS(=O)(=O)CC(N)Cc1ccccc1", "product": "CS(=O)(=O)C[CH]N + [CH2]c1ccccc1", "bond_dissociation_enthalpy_kcal_per_mol": 68.2}
{"substituent": "nitro", "molecule": "NC(Cc1ccccc1)C[N+](=O)[O-]", "product": "N[CH]C[N+](=O)[O-] + [CH2]c1ccccc1", "bond_dissociation_enthalpy_kcal_per_mol": 68.8}
{"substituent": "chloro", "molecule": "NC(CCl)Cc1ccccc1", "product": "N[CH]CCl + [CH2]c1ccccc1", "bond_dissociation_enthalpy_kcal_per_mol": 69.5}
{"substituent": "methylthio", "molecule": "CSCC(N)Cc1ccccc1", "product": "CSC[CH]N + [CH2]c1ccccc1", "bond_dissociation_enthalpy_kcal_per_mol": 69.8}
{"substituent": "amino", "molecule": "NCC(N)Cc1ccccc1", "product": "N[CH]CN + [CH2]c1ccccc1", "bond_dissociation_enthalpy_kcal_per_mol": 70.4}
{"substituent": "fluoro", "molecule": "NC(CF)Cc1ccccc1", "product": "N[CH]CF + [CH2]c1ccccc1", "bond_dissociation_enthalpy_kcal_per_mol": 70.7}
{"substituent": "mercapto", "molecule": "NC(CS)Cc1ccccc1", "product": "N[CH]CS + [CH2]c1ccccc1", "bond_dissociation_enthalpy_kcal_per_mol": 70.9}
{"substituent": "trifluoromethyl", "molecule": "NC(Cc1ccccc1)CC(F)(F)F", "product": "N[CH]CC(F)(F)F + [CH2]c1ccccc1", "bond_dissociation_enthalpy_kcal_per_mol": 71.1}
{"substituent": "acetamido", "molecule": "CC(=O)NCC(N)Cc1ccccc1", "product": "CC(=O)NC[CH]N + [CH2]c1ccccc1", "bond_dissociation_enthalpy_kcal_per_mol": 71.2}
{"substituent": "aminomethyl", "molecule": "NCCC(N)Cc1ccccc1", "product": "N[CH]CCN + [CH2]c1ccccc1", "bond_dissociation_enthalpy_kcal_per_mol": 71.3}
{"substituent": "benzyl", "molecule": "NC(CCc1ccccc1)Cc1ccccc1", "product": "N[CH]CCc1ccccc1 + [CH2]c1ccccc1", "bond_dissociation_enthalpy_kcal_per_mol": 71.5}
{"substituent": "formyl", "molecule": "NC(CC=O)Cc1ccccc1", "product": "N[CH]CC=O + [CH2]c1ccccc1", "bond_dissociation_enthalpy_kcal_per_mol": 71.7}
{"substituent": "H", "molecule": "CC(N)Cc1ccccc1", "product": "C[CH]N + [CH2]c1ccccc1", "bond_dissociation_enthalpy_kcal_per_mol": 71.9}
{"substituent": "methyl", "molecule": "CCC(N)Cc1ccccc1", "product": "CC[CH]N + [CH2]c1ccccc1", "bond_dissociation_enthalpy_kcal_per_mol": 71.9}
{"substituent": "ethyl", "molecule": "CCCC(N)Cc1ccccc1", "product": "CCC[CH]N + [CH2]c1ccccc1", "bond_dissociation_enthalpy_kcal_per_mol": 72.1}
{"substituent": "carbamoyl", "molecule": "NC(=O)CC(N)Cc1ccccc1", "product": "N[CH]CC(N)=O + [CH2]c1ccccc1", "bond_dissociation_enthalpy_kcal_per_mol": 72.2}
{"substituent": "cyano", "molecule": "N#CCC(N)Cc1ccccc1", "product": "N#CC[CH]N + [CH2]c1ccccc1", "bond_dissociation_enthalpy_kcal_per_mol": 72.4}
{"substituent": "phenyl", "molecule": "NC(Cc1ccccc1)Cc1ccccc1", "product": "N[CH]Cc1ccccc1 + [CH2]c1ccccc1", "bond_dissociation_enthalpy_kcal_per_mol": 72.5}
{"substituent": "hydroxymethyl", "molecule": "NC(CCO)Cc1ccccc1", "product": "N[CH]CCO + [CH2]c1ccccc1", "bond_dissociation_enthalpy_kcal_per_mol": 72.9}

{"substituent": "vinyl", "molecule": "C=CCC(C)OC(C)=O", "product": "C=C[CH]C(C)OC(C)=O + [H]", "bond_dissociation_enthalpy_kcal_per_mol": 86.9}
{"substituent": "isopropenyl", "molecule": "C=C(C)CC(C)OC(C)=O", "product": "C=C(C)[CH]C(C)OC(C)=O + [H]", "bond_dissociation_enthalpy_kcal_per_mol": 89.2}
{"substituent": "4-nitrophenyl", "molecule": "CC(=O)OC(C)Cc1ccc([N+](=O)[O-])cc1", "product": "CC(=O)OC(C)[CH]c1ccc([N+](=O)[O-])cc1 + [H]", "bond_dissociation_enthalpy_kcal_per_mol": 89.4}
{"substituent": "propynyl", "molecule": "CC#CCC(C)OC(C)=O", "product": "CC#C[CH]C(C)OC(C)=O + [H]", "bond_dissociation_enthalpy_kcal_per_mol": 89.7}
{"substituent": "4-methylphenyl", "molecule": "CC(=O)OC(C)Cc1ccc(C)cc1", "product": "CC(=O)OC(C)[CH]c1ccc(C)cc1 + [H]", "bond_dissociation_enthalpy_kcal_per_mol": 89.7}
{"substituent": "ethynyl", "molecule": "C#CCC(C)OC(C)=O", "product": "C#C[CH]C(C)OC(C)=O + [H]", "bond_dissociation_enthalpy_kcal_per_mol": 90.3}
{"substituent": "amino", "molecule": "CC(=O)OC(C)CN", "product": "CC(=O)OC(C)[CH]N + [H]", "bond_dissociation_enthalpy_kcal_per_mol": 90.4}
{"substituent": "4-cyanophenyl", "molecule": "CC(=O)OC(C)Cc1ccc(C#N)cc1", "product": "CC(=O)OC(C)[CH]c1ccc(C#N)cc1 + [H]", "bond_dissociation_enthalpy_kcal_per_mol": 90.4}
{"substituent": "4-pyridyl", "molecule": "CC(=O)OC(C)Cc1ccncc1", "product": "CC(=O)OC(C)[CH]c1ccncc1 + [H]", "bond_dissociation_enthalpy_kcal_per_mol": 90.8}
{"substituent": "dimethylamino", "molecule": "CC(=O)OC(C)CN(C)C", "product": "CC(=O)OC(C)[CH]N(C)C + [H]", "bond_dissociation_enthalpy_kcal_per_mol": 91.2}
{"substituent": "hydroxy", "molecule": "CC(=O)OC(C)CO", "product": "CC(=O)OC(C)[CH]O + [H]", "bond_dissociation_enthalpy_kcal_per_mol": 91.7}
{"substituent": "cyano", "molecule": "CC(=O)OC(C)CC#N", "product": "CC(=O)OC(C)[CH]C#N + [H]", "bond_dissociation_enthalpy_kcal_per_mol": 94.7}
{"substituent": "mercapto", "molecule": "CC(=O)OC(C)CS", "product": "CC(=O)OC(C)[CH]S + [H]", "bond_dissociation_enthalpy_kcal_per_mol": 94.9}
{"substituent": "phenoxy", "molecule": "CC(=O)OC(C)COc1ccccc1", "product": "CC(=O)OC(C)[CH]Oc1ccccc1 + [H]", "bond_dissociation_enthalpy_kcal_per_mol": 96.3}
{"substituent": "bromo", "molecule": "CC(=O)OC(C)CBr", "product": "CC(=O)OC(C)[CH]Br + [H]", "bond_dissociation_enthalpy_kcal_per_mol": 99.2}
{"substituent": "nitro", "molecule": "CC(=O)OC(C)C[N+](=O)[O-]", "product": "CC(=O)OC(C)[CH][N+](=O)[O-] + [H]", "bond_dissociation_enthalpy_kcal_per_mol": 99.7}
{"substituent": "benzyl", "molecule": "CC(=O)OC(C)CCc1ccccc1", "product": "CC(=O)OC(C)[CH]Cc1ccccc1 + [H]", "bond_dissociation_enthalpy_kcal_per_mol": 100.1}
{"substituent": "ethyl", "molecule": "CCCC(C)OC(C)=O", "product": "CC[CH]C(C)OC(C)=O + [H]", "bond_dissociation_enthalpy_kcal_per_mol": 100.1}
{"substituent": "fluoromethyl", "molecule": "CC(=O)OC(C)CCF", "product": "CC(=O)OC(C)[CH]CF + [H]", "bond_dissociation_enthalpy_kcal_per_mol": 101.7}
{"substituent": "trifluoromethyl", "molecule": "CC(=O)OC(C)CC(F)(F)F", "product": "CC(=O)OC(C)[CH]C(F)(F)F + [H]", "bond_dissociation_enthalpy_kcal_per_mol": 103.3}

{"substituent": "H", "molecule": "C=CC1CC1", "product": "C=CC1[CH]C1 + [H]", "bond_dissociation_enthalpy_kcal_per_mol": 107.3}
{"substituent": "allyl", "molecule": "C=CCC(=C)C1CC1", "product": "C=CCC(=C)C1[CH]C1 + [H]", "bond_dissociation_enthalpy_kcal_per_mol": 108.3}
{"substituent": "methoxymethyl", "molecule": "C=C(COC)C1CC1", "product": "C=C(COC)C1[CH]C1 + [H]", "bond_dissociation_enthalpy_kcal_per_mol": 108.3}
{"substituent": "2-hydroxyethyl", "molecule": "C=C(CCO)C1CC1", "product": "C=C(CCO)C1[CH]C1 + [H]", "bond_dissociation_enthalpy_kcal_per_mol": 108.5}
{"substituent": "4-nitrophenyl", "molecule": "C=C(c1ccc([N+](=O)[O-])cc1)C1CC1", "product": "C=C(c1ccc([N+](=O)[O-])cc1)C1[CH]C1 + [H]", "bond_dissociation_enthalpy_kcal_per_mol": 108.5}
{"substituent": "isopropenyl", "molecule": "C=C(C)C(=C)C1CC1", "product": "C=C(C)C(=C)C1[CH]C1 + [H]", "bond_dissociation_enthalpy_kcal_per_mol": 108.6}
{"substituent": "ethyl", "molecule": "C=C(CC)C1CC1", "product": "C=C(CC)C1[CH]C1 + [H]", "bond_dissociation_enthalpy_kcal_per_mol": 108.6}
{"substituent": "aminomethyl", "molecule": "C=C(CN)C1CC1", "product": "C=C(CN)C1[CH]C1 + [H]", "bond_dissociation_enthalpy_kcal_per_mol": 108.7}
{"substituent": "4-aminophenyl", "molecule": "C=C(c1ccc(N)cc1)C1CC1", "product": "C=C(c1ccc(N)cc1)C1[CH]C1 + [H]", "bond_dissociation_enthalpy_kcal_per_mol": 108.8}
{"substituent": "phenyl", "molecule": "C=C(c1ccccc1)C1CC1", "product": "C=C(c1ccccc1)C1[CH]C1 + [H]", "bond_dissociation_enthalpy_kcal_per_mol": 108.8}
{"substituent": "2-furyl", "molecule": "C=C(c1ccco1)C1CC1", "product": "C=C(c1ccco1)C1[CH]C1 + [H]", "bond_dissociation_enthalpy_kcal_per_mol": 108.8}
{"substituent": "amino", "molecule": "C=C(N)C1CC1", "product": "C=C(N)C1[CH]C1 + [H]", "bond_dissociation_enthalpy_kcal_per_mol": 108.9}
{"substituent": "acetoxy", "molecule": "C=C(OC(C)=O)C1CC1", "product": "C=C(OC(C)=O)C1[CH]C1 + [H]", "bond_dissociation_enthalpy_kcal_per_mol": 108.9}
{"substituent": "mercapto", "molecule": "C=C(S)C1CC1", "product": "C=C(S)C1[CH]C1 + [H]", "bond_dissociation_enthalpy_kcal_per_mol": 108.9}
{"substituent": "cyclopropyl", "molecule": "C=C(C1CC1)C1CC1", "product": "C=C(C1[CH]C1)C1CC1 + [H]", "bond_dissociation_enthalpy_kcal_per_mol": 108.9}
{"substituent": "ethynyl", "molecule": "C#CC(=C)C1CC1", "product": "C#CC(=C)C1[CH]C1 + [H]", "bond_dissociation_enthalpy_kcal_per_mol": 108.9}
{"substituent": "carboxymethyl", "molecule": "C=C(CC(=O)O)C1CC1", "product": "C=C(CC(=O)O)C1[CH]C1 + [H]", "bond_dissociation_enthalpy_kcal_per_mol": 109.0}
{"substituent": "fluoro", "molecule": "C=C(F)C1CC1", "product": "C=C(F)C1[CH]C1 + [H]", "bond_dissociation_enthalpy_kcal_per_mol": 109.0}
{"substituent": "carbamoyl", "molecule": "C=C(C(N)=O)C1CC1", "product": "C=C(C(N)=O)C1[CH]C1 + [H]", "bond_dissociation_enthalpy_kcal_per_mol": 109.1}
{"substituent": "hydroxy", "molecule": "C=C(O)C1CC1", "product": "C=C(O)C1[CH]C1 + [H]", "bond_dissociation_enthalpy_kcal_per_mol": 109.2}